# Computed conformers (isolated molecules, atoms numbered as in the SMILES, hydrogens last, ±0.1 kcal/mol)

## CP(C)[C@H]1C=C([S@](C)=O)C1

conformer	shape	energy above the lowest (kcal/mol)
1	C1-P2-C4-C5 64°; C5-C6-S7-C8 120°	0.00
2	C1-P2-C4-C5 78°; C5-C6-S7-C8 118°	0.12
3	C1-P2-C4-C5 -57°; C5-C6-S7-C8 120°	0.53
4	C1-P2-C4-C5 179°; C5-C6-S7-C8 -17°	1.42
5	C1-P2-C4-C5 65°; C5-C6-S7-C8 -18°	1.60

## CP(C)[C@H]1C=C([S@@](C)=O)C1

conformer	shape	energy above the lowest (kcal/mol)
1	C1-P2-C4-C5 63°; C5-C6-S7-C8 -121°	0.00
2	C1-P2-C4-C5 77°; C5-C6-S7-C8 -121°	0.25
3	C1-P2-C4-C5 179°; C5-C6-S7-C8 120°	0.32
4	C1-P2-C4-C5 -58°; C5-C6-S7-C8 -120°	0.57
5	C1-P2-C4-C5 65°; C5-C6-S7-C8 14°	1.21

## CS[C@H]1CC[C@H]1N

conformer	shape	energy above the lowest (kcal/mol)
1	C1-S2-C3-C4 177°; C5-C6-N7-H17 46°	0.00
2	C1-S2-C3-C4 73°; C5-C6-N7-H17 176°	0.59
3	C1-S2-C3-C4 176°; C5-C6-N7-H17 163°	1.54
4	C1-S2-C3-C4 -173°; C5-C6-N7-H17 -57°	1.85
5	C1-S2-C3-C4 -39°; C5-C6-N7-H17 -165°	2.03

## CS[C@H]1CC[C@@H]1N

conformer	shape	energy above the lowest (kcal/mol)
1	C1-S2-C3-C4 -52°; C5-C6-N7-H17 -60°	0.00
2	C1-S2-C3-C4 -180°; C5-C6-N7-H17 -41°	0.04
3	C1-S2-C3-C4 76°; C5-C6-N7-H17 -60°	0.07
4	C1-S2-C3-C4 78°; C5-C6-N7-H17 -170°	1.01
5	C1-S2-C3-C4 178°; C5-C6-N7-H17 58°	1.17

## NCc1cccc(OCS)c1

conformer	shape	energy above the lowest (kcal/mol)
1	H12-N1-C2-C3 -57°; N1-C2-C3-C4 -91°; C6-C7-O8-C9 180°; C7-O8-C9-S10 -74°; O8-C9-S10-H21 -73°	0.00
2	H12-N1-C2-C3 -58°; N1-C2-C3-C4 -87°; C6-C7-O8-C9 0°; C7-O8-C9-S10 75°; O8-C9-S10-H21 73°	0.18
3	H12-N1-C2-C3 -59°; N1-C2-C3-C4 -88°; C6-C7-O8-C9 1°; C7-O8-C9-S10 -76°; O8-C9-S10-H21 -74°	0.22
4	H12-N1-C2-C3 -178°; N1-C2-C3-C4 45°; C6-C7-O8-C9 -3°; C7-O8-C9-S10 -73°; O8-C9-S10-H21 -72°	0.32
5	H12-N1-C2-C3 -176°; N1-C2-C3-C4 -138°; C6-C7-O8-C9 -179°; C7-O8-C9-S10 178°; O8-C9-S10-H21 73°	0.88

## Cc1ccc(CC(=O)OC(C)C)cc1

conformer	shape	energy above the lowest (kcal/mol)
1	C4-C5-C6-C7 -80°; C5-C6-C7-O8 96°; C6-C7-O9-C10 173°; C7-O9-C10-C11 -79°	0.00
2	C4-C5-C6-C7 82°; C5-C6-C7-O8 -96°; C6-C7-O9-C10 -175°; C7-O9-C10-C11 -83°	0.19
3	C4-C5-C6-C7 -92°; C5-C6-C7-O8 -93°; C6-C7-O9-C10 -176°; C7-O9-C10-C11 -82°	0.21
4	C4-C5-C6-C7 -90°; C5-C6-C7-O8 -99°; C6-C7-O9-C10 -174°; C7-O9-C10-C11 -83°	0.22
5	C4-C5-C6-C7 -100°; C5-C6-C7-O8 -101°; C6-C7-O9-C10 -175°; C7-O9-C10-C11 -84°	0.23